Conformers (computed, gas phase, atoms numbered as in the SMILES, hydrogens last, ±0.1 kcal/mol):

CS/C=C\NC(C)=O:

{"conformer": "1", "shape": "C1-S2-C3-C4 -125°; C3-C4-N5-C6 179°; C4-N5-C6-C7 -176°", "energy_above_the_lowest_kcal_per_mol": 0.00}
{"conformer": "2", "shape": "C1-S2-C3-C4 179°; C3-C4-N5-C6 -180°; C4-N5-C6-C7 179°", "energy_above_the_lowest_kcal_per_mol": 1.41}
{"conformer": "3", "shape": "C1-S2-C3-C4 -125°; C3-C4-N5-C6 179°; C4-N5-C6-C7 3°", "energy_above_the_lowest_kcal_per_mol": 2.06}
{"conformer": "4", "shape": "C1-S2-C3-C4 -179°; C3-C4-N5-C6 -179°; C4-N5-C6-C7 0°", "energy_above_the_lowest_kcal_per_mol": 3.33}

COC(=O)N[C@H]1[C@@H](OC)COCC[C@@H]1OC[C@H]1CCO[C@@H]2C[C@H]12:

{"conformer": "1", "shape": "C1-O2-C3-O4 0°; O2-C3-N5-C6 -167°; C3-N5-C6-C7 99°; C6-C7-O8-C9 -72°; C13-C14-O15-C16 164°; hydrogen bond N5-H···O11 2.27 Å", "energy_above_the_lowest_kcal_per_mol": 0.00}
{"conformer": "2", "shape": "C1-O2-C3-O4 -1°; O2-C3-N5-C6 166°; C3-N5-C6-C7 72°; C6-C7-O8-C9 -148°; C13-C14-O15-C16 71°", "energy_above_the_lowest_kcal_per_mol": 2.52}
{"conformer": "3", "shape": "C1-O2-C3-O4 0°; O2-C3-N5-C6 -175°; C3-N5-C6-C7 113°; C6-C7-O8-C9 -68°; C13-C14-O15-C16 158°; hydrogen bond N5-H···O11 2.17 Å", "energy_above_the_lowest_kcal_per_mol": 2.83}
{"conformer": "4", "shape": "C1-O2-C3-O4 -1°; O2-C3-N5-C6 165°; C3-N5-C6-C7 72°; C6-C7-O8-C9 -79°; C13-C14-O15-C16 84°", "energy_above_the_lowest_kcal_per_mol": 3.14}
{"conformer": "5", "shape": "C1-O2-C3-O4 -2°; O2-C3-N5-C6 163°; C3-N5-C6-C7 141°; C6-C7-O8-C9 -152°; C13-C14-O15-C16 94°", "energy_above_the_lowest_kcal_per_mol": 3.81}

COC/N=C/C[N+](=O)[O-]:

{"conformer": "1", "shape": "C1-O2-C3-N4 178°; O2-C3-N4-C5 -1°; N4-C5-C6-N7 129°; C5-C6-N7-O8 -125°", "energy_above_the_lowest_kcal_per_mol": 0.00}
{"conformer": "2", "shape": "C1-O2-C3-N4 71°; O2-C3-N4-C5 131°; N4-C5-C6-N7 -126°; C5-C6-N7-O8 -52°", "energy_above_the_lowest_kcal_per_mol": 1.28}
{"conformer": "3", "shape": "C1-O2-C3-N4 70°; O2-C3-N4-C5 130°; N4-C5-C6-N7 132°; C5-C6-N7-O8 -130°", "energy_above_the_lowest_kcal_per_mol": 1.34}

COC/N=C\C[N+](=O)[O-]:

{"conformer": "1", "shape": "C1-O2-C3-N4 -75°; O2-C3-N4-C5 -34°; N4-C5-C6-N7 -163°; C5-C6-N7-O8 -59°", "energy_above_the_lowest_kcal_per_mol": 0.00}
{"conformer": "2", "shape": "C1-O2-C3-N4 -178°; O2-C3-N4-C5 -2°; N4-C5-C6-N7 -176°; C5-C6-N7-O8 -54°", "energy_above_the_lowest_kcal_per_mol": 0.15}
{"conformer": "3", "shape": "C1-O2-C3-N4 77°; O2-C3-N4-C5 21°; N4-C5-C6-N7 -133°; C5-C6-N7-O8 -73°", "energy_above_the_lowest_kcal_per_mol": 0.88}
{"conformer": "4", "shape": "C1-O2-C3-N4 -66°; O2-C3-N4-C5 -171°; N4-C5-C6-N7 -166°; C5-C6-N7-O8 121°", "energy_above_the_lowest_kcal_per_mol": 0.96}
{"conformer": "5", "shape": "C1-O2-C3-N4 66°; O2-C3-N4-C5 174°; N4-C5-C6-N7 -173°; C5-C6-N7-O8 -57°", "energy_above_the_lowest_kcal_per_mol": 0.98}

Cc1ccc(C(=O)C(=O)c2ccc(Cl)cc2)cc1:

{"conformer": "1", "shape": "C4-C5-C6-O7 177°; C5-C6-C8-O9 -58°; C6-C8-C10-C11 -4°", "energy_above_the_lowest_kcal_per_mol": 0.00}
{"conformer": "2", "shape": "C4-C5-C6-O7 176°; C5-C6-C8-O9 -57°; C6-C8-C10-C11 177°", "energy_above_the_lowest_kcal_per_mol": 0.00}
{"conformer": "3", "shape": "C4-C5-C6-O7 178°; C5-C6-C8-O9 -57°; C6-C8-C10-C11 -4°", "energy_above_the_lowest_kcal_per_mol": 0.02}
{"conformer": "4", "shape": "C4-C5-C6-O7 176°; C5-C6-C8-O9 -59°; C6-C8-C10-C11 -4°", "energy_above_the_lowest_kcal_per_mol": 0.05}
{"conformer": "5", "shape": "C4-C5-C6-O7 -2°; C5-C6-C8-O9 -58°; C6-C8-C10-C11 172°", "energy_above_the_lowest_kcal_per_mol": 0.08}

C#CC/C=C/OC[Si](C)(C)C:

{"conformer": "1", "shape": "C2-C3-C4-C5 -121°; C4-C5-O6-C7 -1°; C5-O6-C7-Si8 -179°; O6-C7-Si8-C9 -60°", "energy_above_the_lowest_kcal_per_mol": 0.00}
{"conformer": "2", "shape": "C2-C3-C4-C5 -119°; C4-C5-O6-C7 -1°; C5-O6-C7-Si8 -89°; O6-C7-Si8-C9 -173°", "energy_above_the_lowest_kcal_per_mol": 1.58}
{"conformer": "3", "shape": "C2-C3-C4-C5 0°; C4-C5-O6-C7 172°; C5-O6-C7-Si8 180°; O6-C7-Si8-C9 -62°", "energy_above_the_lowest_kcal_per_mol": 1.59}
{"conformer": "4", "shape": "C2-C3-C4-C5 120°; C4-C5-O6-C7 2°; C5-O6-C7-Si8 -91°; O6-C7-Si8-C9 -174°", "energy_above_the_lowest_kcal_per_mol": 1.96}